# Calculated acidities (isolated molecules, 298.15 K, ±0.5 kcal/mol)

## CSCNc1ccccc1

ion formed,atom,deprotonation enthalpy (kcal/mol)
CSC[N-]c1ccccc1,N,357.0

## NCCSCN

ion formed,atom,deprotonation enthalpy (kcal/mol)
[NH-]CCSCN,N,381.5

## C#CCC(=O)c1cccc(C(=O)OC)c1

ion formed,atom,deprotonation enthalpy (kcal/mol)
C#C[CH-]C(=O)c1cccc(C(=O)OC)c1,C,342.1
[C-]#CCC(=O)c1cccc(C(=O)OC)c1,C,368.5

## CC(=O)CC(C)CCl

ion formed,atom,deprotonation enthalpy (kcal/mol)
CC(=O)[CH-]C(C)CCl,C,357.4
[CH2-]C(=O)CC(C)CCl,C,361.2

## CS(=O)(=O)C1CC(C(F)(F)F)OC1=O

ion formed,atom,deprotonation enthalpy (kcal/mol)
CS(=O)(=O)[C-]1CC(C(F)(F)F)OC1=O,C,333.0
[CH2-]S(=O)(=O)C1CC(C(F)(F)F)OC1=O,C,350.3